**Calculated tautomeric equilibria (isolated molecules, 298.15 K, machine-learned potential, ±1.9 kJ/mol)**

tautomer A,tautomer B,ΔH (A to B) (kJ/mol),ΔG (A to B) (kJ/mol)
CSC1=CCC(=O)O1,CSc1ccc(O)o1,48.3,47.6
C=c1ccc(=C(O)OO)o1,Cc1ccc(C(=O)OO)o1,-144.5,-143.3
C=C1C=CC(C(=O)OO)O1,Cc1ccc(C(=O)OO)o1,-80.7,-82.1
FC(F)(F)C1=CCC(=S)O1,FC(F)(F)c1ccc(S)o1,-25.2,-27.1
FC1=CCC(=S)O1,Fc1ccc(S)o1,-15.1,-16.4